## Computed proton affinities (gas phase, 298.15 K, machine-learned potential, ±0.5 kcal/mol)

### NCC1COC(S)C1

| ion formed | atom | proton affinity (kcal/mol) |
| --- | --- | --- |
| [NH3+]CC1COC(S)C1 | N | 222.0 |

### O=C(O)C1CC(O)CO1

| ion formed | atom | proton affinity (kcal/mol) |
| --- | --- | --- |
| OC(=[OH+])C1CC(O)CO1 | O | 206.0 |
| O=C(O)C1CC(O)C[OH+]1 | O | 200.5 |

### O=C(O)C1CC(S)CO1

| ion formed | atom | proton affinity (kcal/mol) |
| --- | --- | --- |
| OC(=[OH+])C1CC(S)CO1 | O | 201.5 |
| O=C(O)C1CC(S)C[OH+]1 | O | 198.4 |
| O=C([OH2+])C1CC(S)CO1 | O | 183.6 |

### O=C(O)C1CCOC1

| ion formed | atom | proton affinity (kcal/mol) |
| --- | --- | --- |
| O=C(O)C1CC[OH+]C1 | O | 202.3 |
| OC(=[OH+])C1CCOC1 | O | 201.9 |

### O=CC1CC(Br)CO1

| ion formed | atom | proton affinity (kcal/mol) |
| --- | --- | --- |
| [OH+]=CC1CC(Br)CO1 | O | 196.7 |
| O=CC1CC(Br)C[OH+]1 | O | 195.2 |

### O=CC1CC(Cl)CO1

| ion formed | atom | proton affinity (kcal/mol) |
| --- | --- | --- |
| [OH+]=CC1CC(Cl)CO1 | O | 196.2 |
| O=CC1CC(Cl)C[OH+]1 | O | 193.5 |

### O=CC1CC(O)CO1

| ion formed | atom | proton affinity (kcal/mol) |
| --- | --- | --- |
| OC1COC(C=[OH+])C1 | O | 200.3 |
| O=CC1CC(O)C[OH+]1 | O | 199.8 |

### O=CC1COC(Br)C1

| ion formed | atom | proton affinity (kcal/mol) |
| --- | --- | --- |
| [OH+]=CC1COC(Br)C1 | O | 189.0 |
| O=CC1C[OH+]C(Br)C1 | O | 189.0 |

### O=CC1COC(C=O)C1

| ion formed | atom | proton affinity (kcal/mol) |
| --- | --- | --- |
| O=CC1COC(C=[OH+])C1 | O | 204.2 |
| O=CC1CC(C=[OH+])CO1 | O | 202.7 |
| O=CC1C[OH+]C(C=O)C1 | O | 197.0 |

### O=CC1COC(CO)C1

| ion formed | atom | proton affinity (kcal/mol) |
| --- | --- | --- |
| OCC1CC(C=[OH+])CO1 | O | 209.4 |
| O=CC1C[OH+]C(CO)C1 | O | 202.5 |

### O=CC1COC(O)C1

| ion formed | atom | proton affinity (kcal/mol) |
| --- | --- | --- |
| O=CC1COC([OH2+])C1 | O | 204.3 |

### O=CC1COC(S)C1

| ion formed | atom | proton affinity (kcal/mol) |
| --- | --- | --- |
| O=CC1COC([SH2+])C1 | S | 197.8 |
| O=CC1C[OH+]C(S)C1 | O | 197.4 |
| [OH+]=CC1COC(S)C1 | O | 195.4 |